**Geometry and vibrations (calculated, isolated molecules, Å, at the energy minimum)**

**CCOCc1nc(N)cc2c(Cl)[nH]nc12, C9H11ClN4O**

26
CCOCc1nc(N)cc2c(Cl)[nH]nc12
C 2.312 1.685 2.612
C 1.752 0.437 1.976
O 0.365 0.386 2.273
C -0.265 -0.774 1.769
C -0.415 -0.722 0.272
N 0.446 -1.372 -0.470
C 0.375 -1.307 -1.840
N 1.399 -1.997 -2.476
C -0.571 -0.588 -2.531
C -1.517 0.106 -1.748
C -2.623 0.912 -1.975
Cl -3.352 1.452 -3.411
N -3.108 1.250 -0.758
N -2.424 0.746 0.272
C -1.446 0.045 -0.333
H 2.160 1.664 3.690
H 3.379 1.764 2.411
H 1.816 2.567 2.212
H 2.240 -0.461 2.371
H 1.911 0.446 0.894
H 0.306 -1.671 2.028
H -1.246 -0.809 2.237
H 1.184 -2.334 -3.398
H 1.812 -2.699 -1.884
H -0.581 -0.556 -3.611
H -3.911 1.830 -0.583

Harmonic vibrations (cm^-1): 18, 46, 63, 96, 131, 144, 172, 214, 248, 280, 290, 319, 329, 359, 382, 435, 476, 486, 540, 586, 600, 630, 664, 671, 701, 717, 807, 821, 822, 843, 868, 950, 1003, 1031, 1052, 1116, 1128, 1148, 1164, 1188, 1189, 1244, 1296, 1300, 1310, 1322, 1360, 1397, 1405, 1430, 1439, 1487, 1488, 1492, 1508, 1509, 1534, 1550, 1601, 1644, 1680, 2995, 3028, 3045, 3049, 3118, 3129, 3135, 3199, 3574, 3651, 3686
Zero-point energy: 127.7 kcal/mol
Entropy at 298.15 K (vibrations below 60 cm^-1 counted as 60): 496.7 J/(mol K)
Rotational constants (GHz): 0.799, 0.335, 0.266

**CCOCc1nc2c(c3cccc(Cl)c13)C[C@@H](NC)SCC2, C17H21ClN2OS**

43
CCOCc1nc2c(c3cccc(Cl)c13)C[C@@H](NC)SCC2
C -2.819 3.551 -1.978
C -2.830 2.126 -1.482
O -3.389 2.128 -0.178
C -3.509 0.828 0.363
C -2.163 0.201 0.661
N -1.906 -0.841 -0.103
C -0.707 -1.468 -0.042
C 0.314 -1.028 0.765
C 0.093 0.115 1.580
C 1.138 0.651 2.376
C 0.918 1.735 3.179
C -0.362 2.306 3.255
C -1.392 1.812 2.494
Cl -2.931 2.552 2.778
C -1.199 0.727 1.584
C 1.641 -1.724 0.707
C 2.539 -1.202 -0.415
N 3.752 -1.974 -0.443
C 4.763 -1.475 -1.364
S 1.604 -1.099 -2.006
C 0.678 -2.646 -1.898
C -0.558 -2.650 -0.963
H -2.411 3.596 -2.987
H -3.830 3.955 -1.991
H -2.208 4.173 -1.327
H -3.432 1.485 -2.136
H -1.816 1.714 -1.463
H -3.998 0.160 -0.350
H -4.126 0.916 1.251
H 2.118 0.202 2.343
H 1.720 2.144 3.777
H -0.557 3.130 3.925
H 1.480 -2.793 0.549
H 2.192 -1.644 1.641
H 2.806 -0.160 -0.220
H 3.538 -2.942 -0.647
H 4.406 -1.399 -2.395
H 5.628 -2.133 -1.333
H 5.081 -0.486 -1.036
H 0.364 -2.850 -2.920
H 1.374 -3.441 -1.628
H -1.466 -2.684 -1.560
H -0.536 -3.567 -0.367

Harmonic vibrations (cm^-1): 18, 27, 43, 54, 63, 64, 80, 118, 148, 160, 179, 200, 207, 224, 226, 241, 250, 264, 280, 307, 359, 394, 406, 411, 431, 444, 464, 486, 505, 533, 548, 558, 578, 607, 626, 656, 695, 720, 747, 761, 774, 791, 801, 823, 825, 847, 871, 911, 913, 973, 988, 992, 1000, 1013, 1035, 1052, 1057, 1062, 1110, 1133, 1146, 1149, 1152, 1154, 1175, 1186, 1188, 1200, 1208, 1231, 1249, 1255, 1287, 1290, 1295, 1309, 1321, 1334, 1359, 1368, 1374, 1388, 1397, 1406, 1437, 1442, 1456, 1465, 1471, 1489, 1492, 1493, 1499, 1502, 1508, 1512, 1531, 1532, 1538, 1595, 1624, 1650, 2992, 3009, 3026, 3030, 3041, 3046, 3048, 3050, 3058, 3086, 3102, 3113, 3122, 3128, 3129, 3133, 3146, 3194, 3213, 3220, 3517
Zero-point energy: 223.2 kcal/mol
Entropy at 298.15 K (vibrations below 60 cm^-1 counted as 60): 632.7 J/(mol K)
Rotational constants (GHz): 0.384, 0.162, 0.136

**CCOCc1ncco1, C6H9NO2**

18
CCOCc1ncco1
C 1.386 1.058 2.368
C 1.019 0.094 1.268
O -0.349 -0.250 1.429
C -0.786 -1.196 0.483
C -0.805 -0.661 -0.909
N -0.083 -1.034 -1.915
C -0.489 -0.206 -2.956
C -1.443 0.633 -2.501
O -1.662 0.352 -1.184
H 0.767 1.951 2.309
H 2.431 1.351 2.277
H 1.237 0.598 3.343
H 1.630 -0.814 1.318
H 1.180 0.546 0.285
H -0.145 -2.082 0.477
H -1.792 -1.482 0.783
H -0.065 -0.277 -3.941
H -2.029 1.420 -2.935

Harmonic vibrations (cm^-1): 29, 61, 75, 185, 248, 258, 324, 379, 528, 626, 677, 769, 800, 825, 869, 876, 929, 940, 1016, 1050, 1113, 1133, 1151, 1156, 1166, 1189, 1264, 1307, 1317, 1383, 1405, 1413, 1441, 1488, 1493, 1509, 1532, 1561, 1618, 2998, 3035, 3040, 3051, 3118, 3131, 3138, 3274, 3306
Zero-point energy: 93.2 kcal/mol
Entropy at 298.15 K (vibrations below 60 cm^-1 counted as 60): 391.6 J/(mol K)
Rotational constants (GHz): 3.712, 0.924, 0.906

**CCOCc1ncnnc1Cl, C6H8ClN3O**

19
CCOCc1ncnnc1Cl
C -2.316 -1.222 -1.436
C -1.115 -0.324 -1.271
O -1.367 0.541 -0.170
C -0.306 1.434 0.073
C 0.870 0.729 0.695
N 1.962 0.550 -0.026
C 2.954 -0.127 0.573
N 2.947 -0.628 1.796
N 1.851 -0.442 2.541
C 0.844 0.215 2.008
Cl -0.532 0.445 3.006
H -2.468 -1.819 -0.540
H -2.165 -1.893 -2.280
H -3.211 -0.631 -1.615
H -0.943 0.277 -2.169
H -0.212 -0.916 -1.091
H -0.688 2.192 0.754
H 0.038 1.908 -0.850
H 3.857 -0.289 0.002

Harmonic vibrations (cm^-1): 34, 52, 68, 118, 171, 229, 252, 302, 322, 400, 421, 462, 489, 558, 648, 714, 814, 824, 870, 904, 966, 1006, 1038, 1049, 1126, 1148, 1163, 1174, 1189, 1265, 1304, 1313, 1331, 1395, 1408, 1434, 1442, 1492, 1493, 1509, 1533, 1561, 1572, 3001, 3036, 3040, 3053, 3119, 3134, 3140, 3214
Zero-point energy: 90.5 kcal/mol
Entropy at 298.15 K (vibrations below 60 cm^-1 counted as 60): 431.5 J/(mol K)
Rotational constants (GHz): 1.311, 0.736, 0.558

**CCOCc1nncc(F)c1/C(=N/OC#Cc1cn[nH]c1)NC, C14H15FN6O2**

38
CCOCc1nncc(F)c1/C(=N/OC#Cc1cn[nH]c1)NC
C -2.044 -1.963 -0.709
C -0.736 -1.997 0.040
O -0.913 -1.312 1.272
C 0.290 -1.224 2.008
C 0.191 -0.042 2.926
N 0.550 -0.247 4.189
N 0.508 0.756 5.068
C 0.085 1.950 4.681
C -0.308 2.204 3.371
F -0.722 3.424 3.041
C -0.254 1.201 2.440
C -0.606 1.408 1.013
N 0.403 1.310 0.212
O -0.116 1.488 -1.151
C 0.684 0.907 -2.000
C 1.390 0.366 -2.814
C 2.222 -0.275 -3.769
C 2.198 -1.629 -4.183
N 3.128 -1.886 -5.092
N 3.752 -0.707 -5.269
C 3.251 0.283 -4.504
N -1.881 1.706 0.680
C -3.000 1.357 1.540
H -2.339 -0.933 -0.905
H -2.831 -2.448 -0.133
H -1.943 -2.477 -1.663
H -0.423 -3.029 0.233
H 0.055 -1.503 -0.535
H 1.135 -1.074 1.328
H 0.465 -2.120 2.605
H 0.061 2.729 5.429
H 1.539 -2.411 -3.848
H 4.509 -0.653 -5.924
H 3.641 1.284 -4.528
H -2.048 1.710 -0.312
H -3.913 1.684 1.051
H -2.927 1.881 2.490
H -3.053 0.283 1.723

Harmonic vibrations (cm^-1): 8, 20, 25, 38, 54, 61, 78, 80, 89, 104, 107, 133, 160, 180, 186, 212, 228, 233, 255, 282, 294, 334, 348, 380, 406, 429, 448, 458, 469, 514, 537, 543, 556, 576, 590, 632, 650, 656, 690, 708, 756, 794, 822, 827, 842, 849, 881, 903, 922, 944, 982, 1014, 1040, 1048, 1053, 1063, 1088, 1134, 1152, 1155, 1163, 1168, 1188, 1193, 1200, 1206, 1249, 1267, 1312, 1324, 1343, 1362, 1394, 1398, 1414, 1418, 1427, 1452, 1459, 1471, 1491, 1499, 1502, 1505, 1505, 1507, 1530, 1535, 1595, 1614, 1649, 1690, 2338, 2996, 3017, 3036, 3043, 3046, 3080, 3120, 3126, 3131, 3150, 3207, 3259, 3276, 3623, 3688
Zero-point energy: 181.8 kcal/mol
Entropy at 298.15 K (vibrations below 60 cm^-1 counted as 60): 667.1 J/(mol K)
Rotational constants (GHz): 0.474, 0.119, 0.116